Vibrations, calculated (isolated molecules, harmonic)

**CS[C@@]1(OC(F)(F)F)[C@@H](NC(=O)c2ccn[nH]2)NC[C@H]1C(C)=O, C12H15F3N4O3S**

Vibrational wavenumbers, cm⁻¹: 26, 34, 44, 58, 64, 84, 91, 102, 114, 141, 150, 156, 159, 168, 188, 194, 216, 224, 238, 274, 291, 299, 349, 375, 382, 446, 456, 497, 525, 548, 580, 602, 604, 614, 626, 656, 676, 691, 703, 705, 732, 777, 789, 818, 821, 852, 873, 891, 899, 938, 950, 960, 989, 991, 996, 1009, 1028, 1035, 1062, 1070, 1082, 1120, 1124, 1134, 1155, 1199, 1208, 1220, 1248, 1257, 1270, 1276, 1283, 1311, 1340, 1347, 1360, 1368, 1377, 1390, 1403, 1451, 1468, 1472, 1481, 1482, 1497, 1498, 1512, 1577, 1613, 1723, 1760, 3038, 3061, 3077, 3109, 3130, 3144, 3149, 3156, 3168, 3168, 3251, 3267, 3537, 3546, 3661
Zero-point energy: 749 kJ/mol
Entropy at 298.15 K (vibrations below 60 cm^-1 counted as 60): 653.7 J/(mol K)
Rotational constants (GHz): 0.457, 0.154, 0.141

**COC(=O)CC(=O)/C=C(/O)c1ccc(C)cc1, C13H14O4**

Vibrational wavenumbers, cm⁻¹: 11, 18, 21, 39, 50, 72, 85, 146, 152, 167, 185, 188, 255, 290, 303, 342, 355, 409, 416, 433, 460, 496, 528, 585, 620, 637, 674, 690, 708, 738, 810, 824, 843, 854, 862, 887, 947, 963, 970, 990, 1009, 1040, 1055, 1065, 1106, 1133, 1152, 1186, 1193, 1204, 1220, 1243, 1252, 1278, 1300, 1324, 1335, 1342, 1418, 1435, 1445, 1464, 1480, 1495, 1497, 1501, 1508, 1554, 1614, 1661, 1676, 1745, 1793, 3041, 3066, 3084, 3108, 3130, 3148, 3158, 3171, 3178, 3182, 3184, 3188, 3209, 3808
Zero-point energy: 648 kJ/mol
Entropy at 298.15 K (vibrations below 60 cm^-1 counted as 60): 563.5 J/(mol K)
Rotational constants (GHz): 0.973, 0.219, 0.202

**COC(=O)CC(=O)/C=C(\O)c1ccc(C)cc1, C13H14O4**

Vibrational wavenumbers, cm⁻¹: 18, 21, 28, 33, 60, 71, 116, 132, 157, 159, 190, 262, 279, 293, 298, 352, 398, 409, 424, 464, 489, 512, 592, 626, 648, 682, 697, 738, 777, 801, 821, 844, 858, 871, 897, 945, 952, 976, 981, 994, 1010, 1039, 1055, 1064, 1104, 1138, 1151, 1186, 1208, 1214, 1223, 1248, 1276, 1308, 1321, 1343, 1345, 1396, 1418, 1438, 1465, 1473, 1481, 1496, 1497, 1502, 1507, 1554, 1616, 1649, 1662, 1681, 1789, 3041, 3067, 3084, 3108, 3131, 3150, 3152, 3164, 3176, 3180, 3185, 3203, 3219, 3246
Zero-point energy: 651 kJ/mol
Entropy at 298.15 K (vibrations below 60 cm^-1 counted as 60): 555.0 J/(mol K)
Rotational constants (GHz): 0.879, 0.210, 0.180

**Oc1nc(OC(F)(F)F)nn1CNCOC(F)(F)F, C6H6F6N4O3**

Vibrational wavenumbers, cm⁻¹: 3, 17, 20, 37, 54, 79, 92, 124, 138, 188, 233, 243, 289, 325, 361, 372, 374, 416, 439, 443, 458, 511, 537, 578, 607, 624, 627, 662, 693, 704, 709, 738, 752, 778, 863, 880, 947, 979, 1000, 1016, 1075, 1135, 1180, 1191, 1220, 1248, 1252, 1257, 1265, 1292, 1316, 1321, 1326, 1384, 1413, 1440, 1447, 1481, 1527, 1540, 1545, 1612, 1660, 3082, 3096, 3150, 3158, 3573, 3817
Zero-point energy: 418 kJ/mol
Entropy at 298.15 K (vibrations below 60 cm^-1 counted as 60): 560.6 J/(mol K)
Rotational constants (GHz): 0.613, 0.216, 0.189